**Acidities of CCC(CC#N)C(C)=O, calculated (isolated molecules, 298.15 K, machine-learned potential, ±2 kJ/mol)**

ion formed	atom	deprotonation enthalpy (kJ/mol)
[CH2-]C(=O)C(CC)CC#N	C	1480
CC[C-](CC#N)C(C)=O	C	1485
CCC([CH-]C#N)C(C)=O	C	1516